Calculated bonds broken and formed (gas phase, 298.15 K, bond dissociation enthalpies in kcal/mol, machine-learned potential, ±0.5 kcal/mol)

O=P(O)(O)OC(O)CO + CCl → CO + O=P(O)(O)OC(O)CCl: ΔH 5.8 kcal/mol
  broken: O-C in O=P(O)(O)OC(O)CO 100.1, C-Cl in CCl 83.6
  formed: O-C in CO 91.8, C-Cl in O=P(O)(O)OC(O)CCl 86.1